Conformers (calculated, isolated molecules, atoms numbered as in the SMILES, hydrogens last, machine-learned potential, ±0.004 eV)

CCO[C@H](CN[C@H]1CCCO1)S[C@@]1(C(F)F)C[C@H](F)N1:

conformer	shape	energy above the lowest (eV)
1	C1-C2-O3-C4 177°; C2-O3-C4-C5 -166°; O3-C4-C5-N6 62°; C4-C5-N6-C7 178°; C5-N6-C7-C8 179°	0.000
2	C1-C2-O3-C4 79°; C2-O3-C4-C5 -163°; O3-C4-C5-N6 68°; C4-C5-N6-C7 -95°; C5-N6-C7-C8 178°	0.031
3	C1-C2-O3-C4 -79°; C2-O3-C4-C5 -80°; O3-C4-C5-N6 -62°; C4-C5-N6-C7 173°; C5-N6-C7-C8 -177°	0.032
4	C1-C2-O3-C4 176°; C2-O3-C4-C5 -158°; O3-C4-C5-N6 -174°; C4-C5-N6-C7 -81°; C5-N6-C7-C8 -72°	0.051
5	C1-C2-O3-C4 -171°; C2-O3-C4-C5 -86°; O3-C4-C5-N6 -64°; C4-C5-N6-C7 179°; C5-N6-C7-C8 83°	0.122

CSCNC(=O)CS:

conformer	shape	energy above the lowest (eV)
1	C1-S2-C3-N4 66°; S2-C3-N4-C5 -104°; C3-N4-C5-O6 -5°; N4-C5-C7-S8 12°; C5-C7-S8-H17 72°	0.000
2	C1-S2-C3-N4 64°; S2-C3-N4-C5 -104°; C3-N4-C5-O6 -10°; N4-C5-C7-S8 -104°; C5-C7-S8-H17 -56°	0.026

O=C(O)[C@H]1CCC[C@]2(Cl)SC[C@H](S)[C@@]12O:

conformer	shape	energy above the lowest (eV)
1	O1-C2-O3-H16 2°; O1-C2-C4-C5 -179°; C11-C12-S13-H27 -65°; C12-C14-O15-H28 -73°; C2 on C4 axial; Cl9 on C8 axial; S10 on C8 equatorial; C12 on C14 equatorial; O15 on C14 axial	0.000
2	O1-C2-O3-H16 2°; O1-C2-C4-C5 177°; C11-C12-S13-H27 150°; C12-C14-O15-H28 -70°; C2 on C4 axial; Cl9 on C8 axial; S10 on C8 equatorial; C12 on C14 equatorial; O15 on C14 axial	0.009
3	O1-C2-O3-H16 -3°; O1-C2-C4-C5 1°; C11-C12-S13-H27 150°; C12-C14-O15-H28 -71°; C2 on C4 axial; Cl9 on C8 axial; S10 on C8 equatorial; C12 on C14 equatorial; O15 on C14 axial	0.034
4	O1-C2-O3-H16 173°; O1-C2-C4-C5 -11°; C11-C12-S13-H27 -80°; C12-C14-O15-H28 -75°; C2 on C4 axial; Cl9 on C8 axial; S10 on C8 equatorial; C12 on C14 equatorial; O15 on C14 axial	0.087

O=C(O)[C@H]1CCC[C@@]2(Cl)SC[C@H](S)[C@]12O:

conformer	shape	energy above the lowest (eV)
1	O1-C2-O3-H16 -1°; O1-C2-C4-C5 -95°; C11-C12-S13-H27 -59°; C12-C14-O15-H28 -74°; C2 on C4 equatorial; Cl9 on C8 axial; S10 on C8 equatorial; C12 on C14 equatorial; O15 on C14 axial; hydrogen bond O15-H···O1 1.97 Å	0.000
2	O1-C2-O3-H16 0°; O1-C2-C4-C5 -99°; C11-C12-S13-H27 119°; C12-C14-O15-H28 -73°; C2 on C4 equatorial; Cl9 on C8 axial; S10 on C8 equatorial; C12 on C14 equatorial; O15 on C14 axial; hydrogen bond O15-H···O1 1.99 Å	0.062
3	O1-C2-O3-H16 -1°; O1-C2-C4-C5 -128°; C11-C12-S13-H27 -51°; C12-C14-O15-H28 63°; C2 on C4 equatorial; Cl9 on C8 axial; S10 on C8 equatorial; C12 on C14 equatorial; O15 on C14 axial	0.075
4	O1-C2-O3-H16 1°; O1-C2-C4-C5 76°; C11-C12-S13-H27 -60°; C12-C14-O15-H28 -72°; C2 on C4 equatorial; Cl9 on C8 axial; S10 on C8 equatorial; C12 on C14 equatorial; O15 on C14 axial	0.146

CC(C)c1cccc(C(=O)CCN)c1:

conformer	shape	energy above the lowest (eV)
1	C1-C2-C4-C5 118°; C7-C8-C9-O10 -179°; C8-C9-C11-C12 -179°; C9-C11-C12-N13 68°; C11-C12-N13-H29 170°	0.000
2	C1-C2-C4-C5 -62°; C7-C8-C9-O10 178°; C8-C9-C11-C12 179°; C9-C11-C12-N13 -68°; C11-C12-N13-H29 73°	0.003
3	C1-C2-C4-C5 -118°; C7-C8-C9-O10 2°; C8-C9-C11-C12 -179°; C9-C11-C12-N13 68°; C11-C12-N13-H29 -73°	0.006
4	C1-C2-C4-C5 117°; C7-C8-C9-O10 -179°; C8-C9-C11-C12 -178°; C9-C11-C12-N13 66°; C11-C12-N13-H29 -60°	0.033
5	C1-C2-C4-C5 121°; C7-C8-C9-O10 1°; C8-C9-C11-C12 -178°; C9-C11-C12-N13 66°; C11-C12-N13-H29 58°	0.040

C/N=C(/CCC(=O)O)Cc1ccccc1:

conformer	shape	energy above the lowest (eV)
1	N2-C3-C4-C5 -4°; C3-C4-C5-C6 -66°; C4-C5-C6-O7 -22°; C5-C6-O8-H23 178°; N2-C3-C9-C10 69°	0.000
2	N2-C3-C4-C5 -4°; C3-C4-C5-C6 -67°; C4-C5-C6-O7 -24°; C5-C6-O8-H23 178°; N2-C3-C9-C10 81°	0.009
3	N2-C3-C4-C5 18°; C3-C4-C5-C6 -81°; C4-C5-C6-O7 -115°; C5-C6-O8-H23 -4°; N2-C3-C9-C10 -101°; hydrogen bond O8-H···N2 1.75 Å	0.015
4	N2-C3-C4-C5 17°; C3-C4-C5-C6 -81°; C4-C5-C6-O7 -113°; C5-C6-O8-H23 -5°; N2-C3-C9-C10 124°; hydrogen bond O8-H···N2 1.76 Å	0.038
5	N2-C3-C4-C5 -11°; C3-C4-C5-C6 -66°; C4-C5-C6-O7 -19°; C5-C6-O8-H23 178°; N2-C3-C9-C10 -126°	0.052